Conformers of NS(=O)(=O)[C@@]12CCNC[C@]1(C(=O)O)OCC2 (calculated, isolated molecules, atoms numbered as in the SMILES, hydrogens last, ±0.4 kJ/mol)

conformer,shape,relative energy (kJ/mol)
1,H17-N1-S2-O3 30°; N1-S2-C5-C6 -57°; C9-C10-C11-O12 54°; C10-C11-O13-H26 -5°; hydrogen bond N1-H···O12 2.07 Å; hydrogen bond O13-H···O14 1.86 Å,0.0
2,H17-N1-S2-O3 163°; N1-S2-C5-C6 -43°; C9-C10-C11-O12 68°; C10-C11-O13-H26 -8°; hydrogen bond N1-H···O12 2.08 Å; hydrogen bond O13-H···O14 1.87 Å,0.0
3,H17-N1-S2-O3 -21°; N1-S2-C5-C6 172°; C9-C10-C11-O12 59°; C10-C11-O13-H26 3°; S2 on C5 axial; C16 on C5 equatorial; C11 on C10 equatorial; O14 on C10 axial; hydrogen bond N1-H···O12 2.08 Å; hydrogen bond O13-H···O14 1.82 Å,2.4
4,H17-N1-S2-O3 -14°; N1-S2-C5-C6 176°; C9-C10-C11-O12 34°; C10-C11-O13-H26 -180°; S2 on C5 axial; C16 on C5 equatorial; C11 on C10 equatorial; O14 on C10 axial,7.2
5,H17-N1-S2-O3 -130°; N1-S2-C5-C6 61°; C9-C10-C11-O12 -149°; C10-C11-O13-H26 175°; S2 on C5 axial; C16 on C5 equatorial; C11 on C10 equatorial; O14 on C10 axial,11.6